Electron affinities of radicals (calculated, isolated molecules, 298.15 K, ±2 kJ/mol):

radical	anion	electron affinity (kJ/mol)
CC(=O)NC1CC([NH])CO1	CC(=O)NC1CC([NH-])CO1	162.9
[CH2]C(=O)NC1CC(N)CO1	[CH2-]C(=O)NC1CC(N)CO1	187.0
[CH2]C(=O)NC1CC(Cl)CO1	[CH2-]C(=O)NC1CC(Cl)CO1	193.5
[CH2]C(=O)NC1CC(O)CO1	[CH2-]C(=O)NC1CC(O)CO1	201.4
CC(=O)[N]C1CC(N)CO1	CC(=O)[N-]C1CC(N)CO1	283.9
CC(=O)NC1CC([O])CO1	CC(=O)NC1CC([O-])CO1	284.6
CC(=O)[N]C1CC(Cl)CO1	CC(=O)[N-]C1CC(Cl)CO1	298.5
CC(=O)[N]C1CC(O)CO1	CC(=O)[N-]C1CC(O)CO1	303.1